Electron affinities of radicals (computed, gas phase, 298.15 K, machine-learned potential, ±0.5 kcal/mol)

radical: anion; electron affinity (kcal/mol)
CN(C)[CH]C(=O)C=CCC(F)(F)F: CN(C)[CH-]C(=O)C=CCC(F)(F)F; 35.6
C=CC[N]C=CSC: C=CC[N-]C=CSC; 37.4
CC(=O)N[CH]C(=O)c1cccc(N(C)C)c1: CC(=O)N[CH-]C(=O)c1cccc(N(C)C)c1; 45.8
[CH2]C(=O)NCC(=O)c1cccc(N(C)C)c1: [CH2-]C(=O)NCC(=O)c1cccc(N(C)C)c1; 46.1
Cc1ccc(C(=O)CCC(=O)[CH]F)cc1: Cc1ccc(C(=O)CCC(=O)[CH-]F)cc1; 48.9
[CH2]C(=O)Nc1nc(CO)co1: [CH2-]C(=O)Nc1nc(CO)co1; 51.1
CC(=O)Nc1nc(C[O])co1: CC(=O)Nc1nc(C[O-])co1; 54.6
O=C[C]1CC(C(=O)O)C(=O)O1: O=C[C-]1CC(C(=O)O)C(=O)O1; 55.7
Cc1ccc(C(=O)[CH]CC(=O)CF)cc1: Cc1ccc(C(=O)[CH-]CC(=O)CF)cc1; 58.8
Cc1ccc(C(=O)C[CH]C(=O)CF)cc1: Cc1ccc(C(=O)C[CH-]C(=O)CF)cc1; 59.4
[O]Cc1cnc(F)nc1: [O-]Cc1cnc(F)nc1; 62.7
CCC(C)B([O])O: CCC(C)B([O-])O; 65.0
CC(=O)[N]c1nc(CO)co1: CC(=O)[N-]c1nc(CO)co1; 69.3
CC(=O)[N]CC(=O)c1cccc(N(C)C)c1: CC(=O)[N-]CC(=O)c1cccc(N(C)C)c1; 69.4
BrC1=CC(Oc2ccccc2)=N[N]1: Brc1cc(Oc2ccccc2)n[n-]1; 75.9
O=CC1C[C](C(=O)O)C(=O)O1: O=CC1C[C-](C(=O)O)C(=O)O1; 78.7
[O]C(=O)C=COCc1ccc(C(F)(F)F)cc1: O=C([O-])C=COCc1ccc(C(F)(F)F)cc1; 83.2
[O]C(=O)C1CC(C=O)OC1=O: O=CC1CC(C(=O)[O-])C(=O)O1; 100.9